Computed bond lengths and angles (gas phase, atoms numbered as in the SMILES, hydrogens last)

N#CCC(=O)c1cccc(F)c1

bond: length (Å)
N1#C2: 1.156
C2-C3: 1.460
C3-C4: 1.532
C4=O5: 1.209
C4-C6: 1.488
C6:C7: 1.396
C7:C8: 1.386
C8:C9: 1.392
C9:C10: 1.382
C10-F11: 1.340
C10:C12: 1.382
C12:C6: 1.396

angle: value (degrees)
N1-C2-C3: 179.1
C2-C3-C4: 112.6
C3-C4-O5: 119.0
C3-C4-C6: 119.0
O5-C4-C6: 122.0
C4-C6-C7: 118.0
C4-C6-C12: 121.9
C7-C6-C12: 120.1
C6-C7-C8: 120.0
C7-C8-C9: 120.4
C8-C9-C10: 118.5
C9-C10-F11: 118.9
C9-C10-C12: 122.5
F11-C10-C12: 118.6

C=C[C@H](C[C@@H](C=C)S(C)(=O)=O)c1ccncc1

bond: length (Å)
C1=C2: 1.331
C2-C3: 1.503
C3-C4: 1.539
C4-C5: 1.536
C5-C6: 1.497
C6=C7: 1.332
C5-S8: 1.798
S8-C9: 1.766
S8=O10: 1.436
S8=O11: 1.437
C3-C12: 1.511
C12:C13: 1.391
C13:C14: 1.391
C14:N15: 1.335
N15:C16: 1.336
C16:C17: 1.388
C17:C12: 1.394

angle: value (degrees)
C1-C2-C3: 123.7
C2-C3-C4: 109.3
C2-C3-C12: 111.4
C4-C3-C12: 110.7
C3-C4-C5: 115.6
C4-C5-C6: 110.9
C4-C5-S8: 109.2
C6-C5-S8: 109.6
C5-C6-C7: 123.3
C5-S8-C9: 104.2
C5-S8-O10: 107.8
C5-S8-O11: 108.6
C9-S8-O10: 108.3
C9-S8-O11: 107.4

COC(=C=O)CS(C)(=O)=O

bond: length (Å)
C1-O2: 1.433
O2-C3: 1.378
C3=C4: 1.327
C4=O5: 1.164
C3-C6: 1.490
C6-S7: 1.793
S7-C8: 1.767
S7=O9: 1.434
S7=O10: 1.433

angle: value (degrees)
C1-O2-C3: 114.7
O2-C3-C4: 118.5
O2-C3-C6: 120.2
C4-C3-C6: 120.8
C3-C4-O5: 178.4
C3-C6-S7: 115.6
C6-S7-C8: 103.6
C6-S7-O9: 108.9
C6-S7-O10: 106.8
C8-S7-O9: 107.9
C8-S7-O10: 108.4
O9-S7-O10: 120.1

CNc1ccc2ncncc2c1C#CN1CCCCC1

bond: length (Å)
C1-N2: 1.446
N2-C3: 1.375
C3:C4: 1.421
C4:C5: 1.369
C5:C6: 1.412
C6:N7: 1.361
N7:C8: 1.310
C8:N9: 1.360
N9:C10: 1.313
C10:C11: 1.415
C11:C12: 1.420
C12-C13: 1.424
C13#C14: 1.214
C14-N15: 1.346
N15-C16: 1.467
C16-C17: 1.518
C17-C18: 1.524
C18-C19: 1.524
C19-C20: 1.518
C12:C3: 1.396
C20-N15: 1.467
C11:C6: 1.410

angle: value (degrees)
C1-N2-C3: 121.3
N2-C3-C4: 120.8
N2-C3-C12: 120.0
C4-C3-C12: 119.2
C3-C4-C5: 121.7
C4-C5-C6: 120.2
C5-C6-N7: 119.6
C5-C6-C11: 118.9
N7-C6-C11: 121.5
C6-N7-C8: 116.4
N7-C8-N9: 127.4
C8-N9-C10: 116.1
N9-C10-C11: 123.0
C10-C11-C12: 123.4

CC(C)(C)c1c(/C=C/O)cccc1C[C@H]1CCCCNC1

bond: length (Å)
C1-C2: 1.536
C2-C3: 1.542
C2-C4: 1.538
C2-C5: 1.553
C5:C6: 1.428
C6-C7: 1.480
C7=C8: 1.336
C8-O9: 1.362
C6:C10: 1.399
C10:C11: 1.380
C11:C12: 1.380
C12:C13: 1.401
C13-C14: 1.517
C14-C15: 1.537
C15-C16: 1.527
C16-C17: 1.528
C17-C18: 1.529
C18-C19: 1.528
C19-N20: 1.458
N20-C21: 1.459
C13:C5: 1.421
C21-C15: 1.528

angle: value (degrees)
C1-C2-C3: 102.9
C1-C2-C4: 105.7
C1-C2-C5: 116.3
C3-C2-C4: 111.0
C3-C2-C5: 110.1
C4-C2-C5: 110.5
C2-C5-C6: 118.6
C2-C5-C13: 124.7
C6-C5-C13: 116.7
C5-C6-C7: 124.9
C5-C6-C10: 120.8
C7-C6-C10: 114.3
C6-C7-C8: 122.8
C7-C8-O9: 125.6

C=CCCO

bond: length (Å)
C1=C2: 1.333
C2-C3: 1.496
C3-C4: 1.525
C4-O5: 1.415

angle: value (degrees)
C1-C2-C3: 124.2
C2-C3-C4: 110.8
C3-C4-O5: 112.0